# Enthalpies of isomers, calculated (isolated molecules, 298.15 K, ±0.3 kcal/mol)

## C15H18O

isomer: ΔH relative to the lowest isomer listed (kcal/mol)
C=C[C@H](O/C=C/c1ccc(C)cc1)C(=C)C: 0.9
C=C[C@H](O/C=C\c1ccc(C)cc1)C(=C)C: 0.0

## C15H26N2O3S

CC(=O)N[C@H]1CC[C@H]2[C@H](C)[C@@H]3CNCC[C@@]3(S(C)(=O)=O)[C@@H]21: 14.8
CC(=O)N[C@H]1CC[C@H]2[C@@H](C)[C@H]3CNCC[C@@]3(S(C)(=O)=O)[C@@H]21: 8.7
CC(=O)N[C@H]1CC[C@H]2[C@@H](C)[C@@H]3CNCC[C@]3(S(C)(=O)=O)[C@@H]21: 4.3
CC(=O)N[C@H]1CC[C@@H]2[C@H](C)[C@H]3CNCC[C@@]3(S(C)(=O)=O)[C@@H]21: 0.0